## Conformers, calculated (gas phase, atoms numbered as in the SMILES, hydrogens last, machine-learned potential, ±0.4 kJ/mol)

### N#Cc1ccc(C[C@@H](O)Br)cc1

conformer: shape | relative energy (kJ/mol)
- 1: C5-C6-C7-C8 85°; C6-C7-C8-O9 -54°; C7-C8-O9-H18 54° | 0.00
- 2: C5-C6-C7-C8 -84°; C6-C7-C8-O9 67°; C7-C8-O9-H18 -175° | 0.81
- 3: C5-C6-C7-C8 103°; C6-C7-C8-O9 174°; C7-C8-O9-H18 -179° | 1.25
- 4: C5-C6-C7-C8 84°; C6-C7-C8-O9 64°; C7-C8-O9-H18 -72° | 16.31

### N#Cc1ccc(C[C@@H](O)C(=O)O)cc1

- 1: C5-C6-C7-C8 78°; C6-C7-C8-O9 -67°; C7-C8-O9-H20 124°; C7-C8-C10-O11 -122°; C8-C10-O12-H21 180°; hydrogen bond O9-H···O11 2.06 Å | 0.00
- 2: C5-C6-C7-C8 96°; C6-C7-C8-O9 62°; C7-C8-O9-H20 121°; C7-C8-C10-O11 -118°; C8-C10-O12-H21 -180°; hydrogen bond O9-H···O11 2.06 Å | 4.10
- 3: C5-C6-C7-C8 107°; C6-C7-C8-O9 172°; C7-C8-O9-H20 102°; C7-C8-C10-O11 -99°; C8-C10-O12-H21 -178°; hydrogen bond O9-H···O11 2.11 Å | 8.20

### N#Cc1ccc(C[C@@H](O)C(F)(F)F)cc1

- 1: C5-C6-C7-C8 97°; C6-C7-C8-O9 69°; C7-C8-O9-H21 -174°; C7-C8-C10-F11 -175° | 0.00
- 2: C5-C6-C7-C8 83°; C6-C7-C8-O9 -58°; C7-C8-O9-H21 61°; C7-C8-C10-F11 47° | 4.31
- 3: C5-C6-C7-C8 -76°; C6-C7-C8-O9 170°; C7-C8-O9-H21 180°; C7-C8-C10-F11 71° | 5.14
- 4: C5-C6-C7-C8 83°; C6-C7-C8-O9 63°; C7-C8-O9-H21 -61°; C7-C8-C10-F11 180° | 5.49
- 5: C5-C6-C7-C8 73°; C6-C7-C8-O9 -64°; C7-C8-O9-H21 -176°; C7-C8-C10-F11 -66° | 6.23